# Computed reaction thermochemistry (gas phase, 298.15 K, from a machine-learned potential, ±0.6 kcal/mol)

reaction: type | reaction enthalpy (kcal/mol)
OCc1ncc(O)cn1 + O[N+](=O)[O-] -> O=[N+]([O-])c1nc(CO)ncc1O + O: nitration of the aromatic ring with nitric acid | -30.3
OCc1ncc(O)cn1 + C -> CO + Cc1ncc(O)cn1: exchange of groups with methane | 6.1
OCc1ncc(O)cn1 + ClCl -> Oc1cnc(C(O)Cl)nc1 + Cl: chlorination of a saturated carbon | -32.5
OCc1ncc(O)cn1 + ClCl -> OCc1ncc(O)c(Cl)n1 + Cl: chlorination of the aromatic ring | -32.4
OCc1ncc(O)cn1 -> O=Cc1ncc(O)cn1 + [H][H]: loss of hydrogen from the alcohol | 21.4
OCc1ncc(S)cn1 + ClCl -> OCc1ncc(S)c(Cl)n1 + Cl: chlorination of the aromatic ring | -30.9
OCc1ncc(S)cn1 -> O=Cc1ncc(S)cn1 + [H][H]: loss of hydrogen from the alcohol | 21.9
OCc1ncc(S)cn1 + ClCl -> OC(Cl)c1ncc(S)cn1 + Cl: chlorination of a saturated carbon | -32.2
OCc1ncc(S)cn1 + O[N+](=O)[O-] -> O=[N+]([O-])c1nc(CO)ncc1S + O: nitration of the aromatic ring with nitric acid | -24.7
OCc1ncc(S)cn1 + C -> CO + Cc1ncc(S)cn1: exchange of groups with methane | 5.9
Oc1cnc(-c2ccccc2)nc1 + O[N+](=O)[O-] -> O=[N+]([O-])c1ccccc1-c1ncc(O)cn1 + O: nitration of the aromatic ring with nitric acid | -24.9
Oc1cnc(-c2ccccc2)nc1 + O[N+](=O)[O-] -> O=[N+]([O-])c1cccc(-c2ncc(O)cn2)c1 + O: nitration of the aromatic ring with nitric acid | -30.8
Oc1cnc(-c2ccccc2)nc1 + ClCl -> Oc1cnc(-c2cccc(Cl)c2)nc1 + Cl: chlorination of the aromatic ring | -29.6
Oc1cnc(-c2ccccc2)nc1 + ClCl -> Oc1cnc(-c2ccccc2Cl)nc1 + Cl: chlorination of the aromatic ring | -24.5
Oc1cnc(Br)nc1 + O[N+](=O)[O-] -> O=[N+]([O-])c1nc(Br)ncc1O + O: nitration of the aromatic ring with nitric acid | -29.2
Oc1cnc(Br)nc1 + ClCl -> Oc1cnc(Br)nc1Cl + Cl: chlorination of the aromatic ring | -31.9
Oc1cnc(Br)nc1 + Cl -> Oc1cnc(Cl)nc1 + Br: exchange of bromine for chlorine | 0.2